Computed enthalpies of isomers (gas phase, 298.15 K)

**C9H7NO (±0.9 kJ/mol)**

{"isomer": "C=C/C=C(\\C#N)C(=O)C#CC", "delta_h_relative_to_the_lowest_isomer_listed_kj_per_mol": 0}
{"isomer": "C=C/C=C(/C#N)C(=O)C#CC", "delta_h_relative_to_the_lowest_isomer_listed_kj_per_mol": 11}

**C14H12O3S (±1.2 kJ/mol)**

{"isomer": "O=C(/C=C(\\O)c1cccs1)COc1ccccc1", "delta_h_relative_to_the_lowest_isomer_listed_kj_per_mol": 0}
{"isomer": "O=C(/C=C(/O)c1cccs1)COc1ccccc1", "delta_h_relative_to_the_lowest_isomer_listed_kj_per_mol": 60}

**C10H8F2N2O3 (±3 kJ/mol)**

{"isomer": "O=C(CC(F)F)/N=C/c1ccc([N+](=O)[O-])cc1", "delta_h_relative_to_the_lowest_isomer_listed_kj_per_mol": 0}
{"isomer": "N#C[C@@](O)(CC(F)F)c1ccc([N+](=O)[O-])cc1", "delta_h_relative_to_the_lowest_isomer_listed_kj_per_mol": 22}
{"isomer": "O=C(Cc1ccc([N+](=O)[O-])cc1)/N=C/C(F)F", "delta_h_relative_to_the_lowest_isomer_listed_kj_per_mol": 32}

**C9H10BrN (±0.9 kJ/mol)**

{"isomer": "BrC/C=N/Cc1ccccc1", "delta_h_relative_to_the_lowest_isomer_listed_kj_per_mol": 0}
{"isomer": "BrC/C=N\\Cc1ccccc1", "delta_h_relative_to_the_lowest_isomer_listed_kj_per_mol": 16}